# Heats of reaction (calculated, isolated molecules, 298.15 K, from a machine-learned potential, ±3 kJ/mol)

reaction	type	ΔH (kJ/mol)
CS(=O)(=O)C1CCC(Cl)CC1 + O → CS(=O)(=O)C1CCC(O)CC1 + Cl	exchange of chlorine for hydroxyl	23.2
CS(=O)(=O)C1CCC(F)CC1 + ClCl → O=S(=O)(CCl)C1CCC(F)CC1 + Cl	chlorination of a saturated carbon	-95.9
CS(=O)(=O)C1CCC(N)CC1 + ClCl → CS(=O)(=O)C1(Cl)CCC(N)CC1 + Cl	chlorination of a saturated carbon	-120.6
CS(=O)C1CCC(CN)CC1 + C → CC1CCC(S(C)=O)CC1 + CN	exchange of groups with methane	18.1
CS(=O)C1CCC(OC(F)(F)F)CC1 + ClCl → CS(=O)C1CCC(OC(F)(F)F)CC1Cl + Cl	chlorination of a saturated carbon	-114.8
CS(=O)C1CCC(c2ccc(F)cc2)CC1 + ClCl → CS(=O)C1CCC(c2ccc(F)cc2)CC1Cl + Cl	chlorination of a saturated carbon	-125.8
CSC1CCC(Br)CC1 + N → CSC1CCC(N)CC1 + Br	exchange of bromine for amino	22.3
CSC1CCC(C(N)=O)CC1 + C → CSC1CCC(C)CC1 + NC=O	exchange of groups with methane	32.9
CSC1CCC(C)CC1 + ClCl → CSC1CCC(C)CC1Cl + Cl	chlorination of a saturated carbon	-128.2
CSC1CCC(C=O)CC1 + C#N → CSC1CCC(C(O)C#N)CC1	addition of hydrogen cyanide to the carbonyl group	-58.6
CSC1CCC(CC(=O)O)CC1 + OO → CS(=O)C1CCC(CC(=O)O)CC1 + O	oxidation of the sulfur atom with hydrogen peroxide	-218.5
CSC1CCC(CN)CC1 + C → CN + CSC1CCC(C)CC1	exchange of groups with methane	17.6